Computed reaction energies (isolated molecules, 298.15 K, ±0.02 eV):

reaction: type | ΔH (eV) | ΔG (eV) | log10 K
CC(C)C1CC1CO + chlorine (ClCl) ⇌ CC(C)C1C(Cl)C1CO + hydrogen chloride (Cl): chlorination of a saturated carbon | -1.243 | -1.216 | 20.6
CC(C)C1CC1CO ⇌ CC(C)C1CC1C=O + hydrogen ([H][H]): loss of hydrogen from the alcohol | 0.638 | 0.261 | -4.4
CC(C)C1CC1CO + hydrogen ([H][H]) ⇌ CC(C)CC(C)CO: opening of the three-membered ring with hydrogen | -1.464 | -1.116 | 18.9
CC(C)C1CC1CO + hydrogen ([H][H]) ⇌ CC(C)C(C)CCO: opening of the three-membered ring with hydrogen | -1.392 | -1.042 | 17.6
O=C(O)CCC(=O)S + methylamine (CN) ⇌ CNC(=O)CCC(=O)S + water (O): condensation of the acid with methylamine | -0.299 | -0.258 | 4.4
O=C(O)CCC(=O)S + methane (C) ⇌ CCCC(=O)S + formic acid (O=CO): exchange of groups with methane | 0.436 | 0.348 | -5.9
O=C(O)CCC(=O)S ⇌ CCC(=O)S + carbon dioxide (O=C=O): loss of carbon dioxide | -0.280 | -0.757 | 12.8
O=C(O)CCC(=O)S + chlorine (ClCl) ⇌ O=C(O)CC(Cl)C(=O)S + hydrogen chloride (Cl): chlorination of a saturated carbon | -1.091 | -1.058 | 17.9